## Electron affinities of radicals, calculated (gas phase, 298.15 K, ±0.03 eV)

| radical | anion | electron affinity (eV) |
| --- | --- | --- |
| [O]C(=O)c1cnc(S(=O)(=O)c2c[nH]cn2)cn1 | O=C([O-])c1cnc(S(=O)(=O)c2c[nH]cn2)cn1 | 4.103 |
| O=C(O)c1cnc(S(=O)(=O)C2=C[N]C=N2)cn1 | O=C(O)c1cnc(S(=O)(=O)c2c[n-]cn2)cn1 | 4.141 |
| [O]C(=O)c1cncc(NS(=O)(=O)C2CCCCC2)n1 | O=C([O-])c1cncc(NS(=O)(=O)C2CCCCC2)n1 | 4.150 |
| O=C(O)c1cncc([N]S(=O)(=O)C2CCCCC2)n1 | O=C(O)c1cncc([N-]S(=O)(=O)C2CCCCC2)n1 | 3.975 |
| O=C(O)c1cncc(NS(=O)(=O)[C]2CCCCC2)n1 | O=C(O)c1cncc(NS(=O)(=O)[C-]2CCCCC2)n1 | 2.704 |
| [O]C(=O)c1cncc(OC(S)CCO)c1F | O=C([O-])c1cncc(OC(S)CCO)c1F | 4.138 |
| O=C(O)c1cncc(OC([S])CCO)c1F | O=C(O)c1cncc(OC([S-])CCO)c1F | 3.197 |
| [O]C(=O)c1cncc2c(C=NO)cncc12 | O=C([O-])c1cncc2c(C=NO)cncc12 | 4.111 |
| [O]N=Cc1cncc2c(C(=O)O)cncc12 | O=C(O)c1cncc2c(C=N[O-])cncc12 | 2.558 |
| [O]C(=O)c1cncnc1Br | O=C([O-])c1cncnc1Br | 4.121 |
| [O]C(=O)c1cncnn1 | O=C([O-])c1cncnn1 | 4.147 |